# Bond dissociation enthalpy by substituent (calculated, isolated molecules, 298.15 K, machine-learned potential, ±2 kJ/mol)

substituent,molecule,product,bond dissociation enthalpy (kJ/mol)
4-methylphenyl,Cc1ccc(CC(=O)C(=O)CCl)cc1,Cc1ccc(CC(=O)[C]=O)cc1 + [CH2]Cl,328
acetyl,CC(=O)CC(=O)C(=O)CCl,CC(=O)CC(=O)[C]=O + [CH2]Cl,328
cyano,N#CCC(=O)C(=O)CCl,N#CCC(=O)[C]=O + [CH2]Cl,328
H,CC(=O)C(=O)CCl,CC(=O)[C]=O + [CH2]Cl,329
4-pyridyl,O=C(CCl)C(=O)Cc1ccncc1,O=[C]C(=O)Cc1ccncc1 + [CH2]Cl,331
difluoromethyl,O=C(CCl)C(=O)CC(F)F,O=[C]C(=O)CC(F)F + [CH2]Cl,330

substituent,molecule,product,bond dissociation enthalpy (kJ/mol)
benzyl,CN(C)c1cccc(CCCc2ccccc2)c1,CN(C)c1c[c]ccc1 + [CH2]CCc1ccccc1,435
vinyl,C=CCCc1cccc(N(C)C)c1,[CH2]CC=C + CN(C)c1c[c]ccc1,429
phenyl,CN(C)c1cccc(CCc2ccccc2)c1,CN(C)c1c[c]ccc1 + [CH2]Cc1ccccc1,438
ethynyl,C#CCCc1cccc(N(C)C)c1,C#CC[CH2] + CN(C)c1c[c]ccc1,433
ethyl,CCCCc1cccc(N(C)C)c1,[CH2]CCC + CN(C)c1c[c]ccc1,428
tert-butyl,CN(C)c1cccc(CCC(C)(C)C)c1,CN(C)c1c[c]ccc1 + [CH2]CC(C)(C)C,426
chloro,CN(C)c1cccc(CCCl)c1,CN(C)c1c[c]ccc1 + [CH2]CCl,429
carboxy,CN(C)c1cccc(CCC(=O)O)c1,CN(C)c1c[c]ccc1 + [CH2]CC(=O)O,431
H,CCc1cccc(N(C)C)c1,[CH2]C + CN(C)c1c[c]ccc1,425
nitro,CN(C)c1cccc(CC[N+](=O)[O-])c1,CN(C)c1c[c]ccc1 + [CH2]C[N+](=O)[O-],438
acetyl,CC(=O)CCc1cccc(N(C)C)c1,[CH2]CC(C)=O + CN(C)c1c[c]ccc1,431
hydroxymethyl,CN(C)c1cccc(CCCO)c1,CN(C)c1c[c]ccc1 + [CH2]CCO,432
methoxycarbonyl,COC(=O)CCc1cccc(N(C)C)c1,[CH2]CC(=O)OC + CN(C)c1c[c]ccc1,432
methylsulfonyl,CN(C)c1cccc(CCS(C)(=O)=O)c1,CN(C)c1c[c]ccc1 + [CH2]CS(C)(=O)=O,434
mercapto,CN(C)c1cccc(CCS)c1,CN(C)c1c[c]ccc1 + [CH2]CS,429
fluoro,CN(C)c1cccc(CCF)c1,CN(C)c1c[c]ccc1 + [CH2]CF,433
acetoxy,CC(=O)OCCc1cccc(N(C)C)c1,[CH2]COC(C)=O + CN(C)c1c[c]ccc1,435
acetamido,CC(=O)NCCc1cccc(N(C)C)c1,[CH2]CNC(C)=O + CN(C)c1c[c]ccc1,439
bromo,CN(C)c1cccc(CCBr)c1,CN(C)c1c[c]ccc1 + [CH2]CBr,422
amino,CN(C)c1cccc(CCN)c1,CN(C)c1c[c]ccc1 + [CH2]CN,434
methylthio,CSCCc1cccc(N(C)C)c1,[CH2]CSC + CN(C)c1c[c]ccc1,428
carbamoyl,CN(C)c1cccc(CCC(N)=O)c1,CN(C)c1c[c]ccc1 + [CH2]CC(N)=O,435
formyl,CN(C)c1cccc(CCC=O)c1,CN(C)c1c[c]ccc1 + [CH2]CC=O,429
isopropyl,CC(C)CCc1cccc(N(C)C)c1,[CH2]CC(C)C + CN(C)c1c[c]ccc1,429
aminomethyl,CN(C)c1cccc(CCCN)c1,CN(C)c1c[c]ccc1 + [CH2]CCN,431
hydroxy,CN(C)c1cccc(CCO)c1,CN(C)c1c[c]ccc1 + [CH2]CO,436
methyl,CCCc1cccc(N(C)C)c1,[CH2]CC + CN(C)c1c[c]ccc1,428
cyclopropyl,CN(C)c1cccc(CCC2CC2)c1,CN(C)c1c[c]ccc1 + [CH2]CC1CC1,430
dimethylamino,CN(C)CCc1cccc(N(C)C)c1,[CH2]CN(C)C + CN(C)c1c[c]ccc1,427
cyano,CN(C)c1cccc(CCC#N)c1,CN(C)c1c[c]ccc1 + [CH2]CC#N,437
trifluoromethyl,CN(C)c1cccc(CCC(F)(F)F)c1,CN(C)c1c[c]ccc1 + [CH2]CC(F)(F)F,433
methoxy,COCCc1cccc(N(C)C)c1,[CH2]COC + CN(C)c1c[c]ccc1,432

substituent,molecule,product,bond dissociation enthalpy (kJ/mol)
tert-butyl,CCN(C(=O)O)C(C)(C)C,CCN([C]=O)C(C)(C)C + [OH],441
carboxy,CCN(C(=O)O)C(=O)O,CCN([C]=O)C(=O)O + [OH],461
4-methylphenyl,CCN(C(=O)O)c1ccc(C)cc1,CCN([C]=O)c1ccc(C)cc1 + [OH],446
H,CCNC(=O)O,CCN[C]=O + [OH],457
4-chlorophenyl,CCN(C(=O)O)c1ccc(Cl)cc1,CCN([C]=O)c1ccc(Cl)cc1 + [OH],446
4-fluorophenyl,CCN(C(=O)O)c1ccc(F)cc1,CCN([C]=O)c1ccc(F)cc1 + [OH],448
2-hydroxyethyl,CCN(CCO)C(=O)O,CCN([C]=O)CCO + [OH],457